**Conformers (computed, isolated molecules, atoms numbered as in the SMILES, hydrogens last, ±0.4 kJ/mol)**

CC(=O)c1cnccc1N

conformer: shape | relative energy (kJ/mol)
1: C1-C2-C4-C5 0°; C8-C9-N10-H17 1°; hydrogen bond N10-H···O3 1.90 Å | 0.0
2: C1-C2-C4-C5 153°; C8-C9-N10-H17 155° | 34.4

18
CC(=O)c1cnccc1N conformer 1, 0.0 kJ/mol
C -2.2238 1.0729 1.1714
C -1.4733 0.6133 -0.0542
O -2.0061 0.7083 -1.1547
C -0.1180 0.0610 0.1022
C 0.4707 -0.0447 1.3694
N 1.6794 -0.5236 1.6275
C 2.3791 -0.9367 0.5546
C 1.9216 -0.8908 -0.7414
C 0.6377 -0.3829 -1.0106
N 0.1677 -0.3275 -2.2717
H -1.6774 1.8613 1.6876
H -2.3604 0.2502 1.8722
H -3.1920 1.4469 0.8556
H -0.0883 0.2869 2.2348
H 3.3678 -1.3266 0.7596
H 2.5449 -1.2417 -1.5529
H 0.7299 -0.6629 -3.0286
H -0.7595 0.0364 -2.4207

18
CC(=O)c1cnccc1N conformer 2, 34.4 kJ/mol
C 0.2790 1.7922 -1.7334
C 0.5638 0.3114 -1.6217
O 1.1007 -0.2688 -2.5446
C 0.1316 -0.4479 -0.4118
C -0.1085 -1.8165 -0.5987
N -0.5465 -2.6581 0.3286
C -0.7587 -2.1273 1.5422
C -0.5460 -0.8017 1.8551
C -0.0840 0.0819 0.8709
N 0.1046 1.4083 1.2032
H -0.6131 2.0867 -1.1862
H 0.1835 2.0357 -2.7874
H 1.1286 2.3590 -1.3450
H 0.0655 -2.2228 -1.5862
H -1.1123 -2.8098 2.3042
H -0.7278 -0.4444 2.8601
H 0.7659 1.9327 0.6615
H 0.1738 1.5893 2.1893

CC(=O)c1cnccc1N(C)C

1: C1-C2-C4-C5 -27°; C8-C9-N10-C11 148° | 0.0
2: C1-C2-C4-C5 -134°; C8-C9-N10-C11 -125° | 2.2

CC(C)(C)c1ccncc1C#N

1: C1-C2-C5-C6 0° | 0.0
2: C1-C2-C5-C6 180° | 11.3

CC(C)(C)c1ccncc1CN

1: C1-C2-C5-C6 125°; C9-C10-C11-N12 -81°; C10-C11-N12-H27 -54° | 0.0
2: C1-C2-C5-C6 113°; C9-C10-C11-N12 70°; C10-C11-N12-H27 59° | 3.1
3: C1-C2-C5-C6 33°; C9-C10-C11-N12 111°; C10-C11-N12-H27 -175° | 3.4
4: C1-C2-C5-C6 163°; C9-C10-C11-N12 101°; C10-C11-N12-H27 56° | 9.3
5: C1-C2-C5-C6 107°; C9-C10-C11-N12 -14°; C10-C11-N12-H27 -169° | 10.3

CC(C)(C)c1ccncc1CO

1: C1-C2-C5-C6 -125°; C9-C10-C11-O12 88°; C10-C11-O12-H27 -50° | 0.0
2: C1-C2-C5-C6 -127°; C9-C10-C11-O12 -29°; C10-C11-O12-H27 -59° | 4.7
3: C1-C2-C5-C6 111°; C9-C10-C11-O12 83°; C10-C11-O12-H27 -171° | 5.3

CC(C)(C)c1cnccc1S(C)(=O)=O

1: C1-C2-C5-C6 -10°; C9-C10-S11-C12 91° | 0.0
2: C1-C2-C5-C6 17°; C9-C10-S11-C12 21° | 8.6
3: C1-C2-C5-C6 160°; C9-C10-S11-C12 113° | 17.7